Interaction energies, calculated (isolated molecules, molecules kept rigid in the shapes that they have in contact, zero with the same shapes far apart, ±0.1 kcal/mol)

hydroxide ([OH-]) and thiophene (c1ccsc1), O···H:

distance (Å)  interaction energy (kcal/mol)
1.19          -10.6
1.39          -19.3
1.59          -21.2
1.79          -20.1
1.99          -18.0
2.29          -14.4
2.59          -11.4
3.09          -7.6
3.59          -5.1
4.59          -2.6
5.59          -1.4
7.59          -0.5

CC1=C[C@@H]1CN and dimethyl ether (COC), N···C:

distance (Å)  interaction energy (kcal/mol)
2.89          -2.0
3.09          -4.5
3.29          -5.0
3.49          -4.7
3.69          -4.1
3.99          -3.1
4.29          -2.3
4.79          -1.4
5.29          -0.8
6.29          -0.3
7.29          -0.1
9.29          0.0

N/N=C/CO and acetaldehyde (CC=O), H···O:

distance (Å)  interaction energy (kcal/mol)
1.66          -1.8
1.86          -5.1
2.06          -5.8
2.26          -5.4
2.46          -4.7
2.76          -3.6
3.06          -2.7
3.56          -1.7
4.06          -1.1
5.06          -0.6
6.06          -0.3
8.06          -0.1

C[C@@H](C=O)CO and dimethyl sulfide (CSC), H···S:

distance (Å)  interaction energy (kcal/mol)
1.93          -2.6
2.13          -5.8
2.33          -6.5
2.53          -6.1
2.73          -5.3
3.03          -4.0
3.33          -3.0
3.83          -1.8
4.33          -1.1
5.33          -0.5
6.33          -0.2
8.33          -0.1

chloromethane (CCl) and hydrogen peroxide (OO), Cl···H:

distance (Å)  interaction energy (kcal/mol)
1.96          -1.6
2.16          -4.4
2.36          -5.0
2.56          -4.6
2.76          -4.0
3.06          -3.0
3.36          -2.2
3.86          -1.3
4.36          -0.8
5.36          -0.4
6.36          -0.2
8.36          -0.1

pyrrole (c1cc[nH]c1) and furan (c1ccoc1), N···O:

distance (Å)  interaction energy (kcal/mol)
2.59          -1.3
2.79          -3.8
2.99          -4.3
3.19          -4.0
3.39          -3.5
3.69          -2.6
3.99          -1.9
4.49          -1.2
4.99          -0.7
5.99          -0.3
6.99          -0.2
8.99          -0.1